**Calculated electron affinities of radicals (gas phase, 298.15 K, from a machine-learned potential, ±2 kJ/mol)**

radical,anion,electron affinity (kJ/mol)
[NH]C1CCCC(F)C1,[NH-]C1CCCC(F)C1,105
O=C[C]1NC1c1ccccc1,O=C[C-]1NC1c1ccccc1,177
O=CC1[N]C1c1ccccc1,O=CC1[N-]C1c1ccccc1,195
[CH2]C(=O)NCOC(=O)NCC(=O)O,[CH2-]C(=O)NCOC(=O)NCC(=O)O,201
CC(=O)[N]COC(=O)NCC(=O)O,CC(=O)[N-]COC(=O)NCC(=O)O,322
CC(=O)NCOC(=O)[N]CC(=O)O,CC(=O)NCOC(=O)[N-]CC(=O)O,384
CC(=O)NCOC(=O)N[CH]C(=O)O,CC(=O)NCOC(=O)N[CH-]C(=O)O,185
CC(=O)NCOC(=O)NCC([O])=O,CC(=O)NCOC(=O)NCC(=O)[O-],402
O=C([CH]c1cccs1)Oc1ccccc1,O=C([CH-]c1cccs1)Oc1ccccc1,210
[C]#Cc1cc(S(C)(=O)=O)ccn1,[C-]#Cc1cc(S(C)(=O)=O)ccn1,366
C#Cc1cc(S([CH2])(=O)=O)ccn1,C#Cc1cc(S([CH2-])(=O)=O)ccn1,270
[O]CCc1cccc(CO)c1,[O-]CCc1cccc(CO)c1,225
[O]Cc1cccc(CCO)c1,[O-]Cc1cccc(CCO)c1,222